Geometry, calculated (isolated molecules, Å, at the energy minimum)

CC(=O)/C(C)=C\C(C)C, C8H14O:

23
CC(=O)/C(C)=C\C(C)C
C 1.195 -0.745 2.760
C 0.204 -0.554 1.638
O -0.740 -1.311 1.509
C 0.434 0.595 0.712
C 1.156 1.795 1.263
C 0.040 0.551 -0.571
C -0.657 -0.554 -1.306
C -0.095 -0.667 -2.721
C -2.161 -0.284 -1.342
H 2.211 -0.795 2.367
H 0.955 -1.659 3.294
H 1.157 0.100 3.448
H 0.646 2.198 2.140
H 2.174 1.550 1.566
H 1.207 2.580 0.512
H 0.255 1.431 -1.175
H -0.500 -1.493 -0.779
H -0.579 -1.482 -3.259
H 0.978 -0.856 -2.711
H -0.271 0.254 -3.281
H -2.568 -0.269 -0.334
H -2.369 0.676 -1.819
H -2.671 -1.061 -1.913

Rotational constants (GHz): 2.481, 1.012, 0.856

C=C(C)[C@H](C#N)CP(C)C, C8H14NP:

24
C=C(C)[C@H](C#N)CP(C)C
C -1.042 0.724 2.302
C -1.259 0.731 0.986
C -2.369 -0.037 0.337
C -0.341 1.522 0.076
C -1.122 2.450 -0.754
N -1.740 3.158 -1.429
C 0.529 0.635 -0.835
P 1.717 -0.425 0.112
C 2.761 -0.940 -1.309
C 0.744 -1.972 0.302
H -1.669 0.145 2.966
H -0.234 1.291 2.744
H -3.016 0.628 -0.236
H -1.979 -0.784 -0.357
H -2.970 -0.549 1.085
H 0.322 2.126 0.698
H 1.132 1.285 -1.472
H -0.098 0.032 -1.495
H 3.437 -1.731 -0.986
H 3.365 -0.099 -1.647
H 2.163 -1.308 -2.145
H 0.293 -2.286 -0.641
H 1.411 -2.760 0.649
H -0.035 -1.836 1.049

Rotational constants (GHz): 1.575, 0.761, 0.608

CN(C)c1ccc2cc(F)oc2c1, C10H10FNO:

23
CN(C)c1ccc2cc(F)oc2c1
C 1.405 1.023 -2.475
N 1.563 0.256 -1.255
C 2.313 -0.973 -1.402
C 0.484 0.235 -0.372
C -0.472 1.278 -0.384
C -1.533 1.322 0.506
C -1.676 0.303 1.445
C -2.607 -0.028 2.503
C -2.136 -1.185 2.998
F -2.571 -1.951 3.967
O -1.017 -1.651 2.401
C -0.730 -0.720 1.429
C 0.338 -0.804 0.559
H 2.297 0.894 -3.083
H 0.533 0.709 -3.060
H 1.311 2.085 -2.258
H 2.763 -1.261 -0.455
H 1.696 -1.807 -1.761
H 3.120 -0.806 -2.111
H -0.380 2.075 -1.104
H -2.237 2.140 0.459
H -3.478 0.503 2.837
H 1.015 -1.640 0.615

Rotational constants (GHz): 2.266, 0.436, 0.369

O/N=C/[C@]1(Cl)CC[C@@H](F)[C@@H](F)C1, C7H10ClF2NO:

22
O/N=C/[C@]1(Cl)CC[C@@H](F)[C@@H](F)C1
O 2.192 -0.265 2.798
N 1.746 0.070 1.518
C 0.624 0.665 1.574
C -0.060 1.123 0.323
Cl -0.180 2.921 0.494
C -1.481 0.566 0.259
C -1.465 -0.929 -0.052
C -0.747 -1.196 -1.360
F -1.434 -0.544 -2.380
C 0.664 -0.660 -1.300
F 1.280 -0.849 -2.526
C 0.700 0.820 -0.965
H 3.042 -0.675 2.626
H 0.137 0.862 2.526
H -2.020 1.097 -0.524
H -1.993 0.760 1.202
H -2.485 -1.305 -0.122
H -0.964 -1.487 0.743
H -0.736 -2.255 -1.614
H 1.223 -1.236 -0.562
H 0.222 1.366 -1.778
H 1.733 1.151 -0.881

Rotational constants (GHz): 0.970, 0.623, 0.508

O/N=C\[C@]1(Cl)CC[C@H](F)[C@H](F)C1, C7H10ClF2NO:

22
O/N=C\[C@]1(Cl)CC[C@H](F)[C@H](F)C1
O -1.925 -0.730 -1.814
N -1.844 -2.010 -1.254
C -0.998 -2.088 -0.302
C -0.113 -0.999 0.262
Cl 0.847 -1.801 1.584
C -0.928 0.133 0.891
C -0.046 1.268 1.402
C 0.866 1.780 0.306
F 0.083 2.281 -0.730
C 1.718 0.654 -0.231
F 2.538 1.132 -1.241
C 0.873 -0.474 -0.784
H -2.583 -0.851 -2.502
H -0.931 -3.075 0.135
H -1.598 0.511 0.121
H -1.536 -0.272 1.699
H -0.669 2.088 1.757
H 0.567 0.931 2.239
H 1.499 2.599 0.647
H 2.365 0.301 0.574
H 0.300 -0.096 -1.629
H 1.516 -1.282 -1.130

Rotational constants (GHz): 0.985, 0.698, 0.567